Reaction enthalpies from bond strengths (computed, isolated molecules, 298.15 K, bond dissociation enthalpies in kcal/mol, ±0.5 kcal/mol)

COC(=O)CCCC(N)=O + S → COC(=O)CCS + CC(N)=O; broken C-C in COC(=O)CCCC(N)=O 88.4, S-H in S 90.9; formed C-S in COC(=O)CCS 75.5, C-H in CC(N)=O 98.5; ΔH 179.3 - 174.0 = 5.3 kcal/mol

ClC1CCN(Br)C1 + F → FN1CCC(Cl)C1 + Br; broken N-Br in ClC1CCN(Br)C1 43.9, F-H in F 136.3; formed N-F in FN1CCC(Cl)C1 68.2, Br-H in Br 87.2; ΔH 180.2 - 155.4 = 24.8 kcal/mol